Computed bonds broken and formed (isolated molecules, 298.15 K, bond dissociation enthalpies in kJ/mol, machine-learned potential, ±2 kJ/mol)

C#CCNC(=O)OCC + F (hydrogen fluoride) -> C#CF (fluoroacetylene) + CCOC(=O)NC
Broken: C-C in C#CCNC(=O)OCC 485.8, F-H in F (hydrogen fluoride) 570.3
Formed: C-F in C#CF (fluoroacetylene) 542.4, C-H in CCOC(=O)NC 392.9
ΔH = 1056.1 - 935.3 = 120.8 kJ/mol